Tautomers, calculated (isolated molecules, 298.15 K, ±1.4 to 3 kJ/mol):

{"tautomer_a": "C#CCC(O)=NCOC(=C)O", "tautomer_b": "C#CCC(=O)NCOC(C)=O", "delta_h_a_to_b_kj_per_mol": -180.1, "delta_g_a_to_b_kj_per_mol": -184.2, "b_at_equilibrium": ">99"}
{"tautomer_a": "C#CCC(=O)NCOC(=C)O", "tautomer_b": "C#CCC(=O)NCOC(C)=O", "delta_h_a_to_b_kj_per_mol": -114.7, "delta_g_a_to_b_kj_per_mol": -117.3, "b_at_equilibrium": ">99"}
{"tautomer_a": "C#CC=C(O)NCOC(=C)O", "tautomer_b": "C#CCC(=O)NCOC(C)=O", "delta_h_a_to_b_kj_per_mol": -180.9, "delta_g_a_to_b_kj_per_mol": -184.5, "b_at_equilibrium": ">99"}
{"tautomer_a": "C#CC=C(O)NCOC(C)=O", "tautomer_b": "C#CCC(=O)NCOC(C)=O", "delta_h_a_to_b_kj_per_mol": -65.9, "delta_g_a_to_b_kj_per_mol": -67.1, "b_at_equilibrium": ">99"}
{"tautomer_a": "CC(CCS)=C(O)O", "tautomer_b": "CC(CCS)C(=O)O", "delta_h_a_to_b_kj_per_mol": -107.2, "delta_g_a_to_b_kj_per_mol": -102.0, "b_at_equilibrium": ">99"}
{"tautomer_a": "C=C(O)NC=CC=NB(O)O", "tautomer_b": "CC(=O)NC=CC=NB(O)O", "delta_h_a_to_b_kj_per_mol": -115.5, "delta_g_a_to_b_kj_per_mol": -114.6, "b_at_equilibrium": ">99"}
{"tautomer_a": "CC(=O)N=CC=CNB(O)O", "tautomer_b": "CC(=O)NC=CC=NB(O)O", "delta_h_a_to_b_kj_per_mol": 7.8, "delta_g_a_to_b_kj_per_mol": 6.8, "b_at_equilibrium": 6}
{"tautomer_a": "CC(O)=NC=CC=NB(O)O", "tautomer_b": "CC(=O)NC=CC=NB(O)O", "delta_h_a_to_b_kj_per_mol": -71.2, "delta_g_a_to_b_kj_per_mol": -67.9, "b_at_equilibrium": ">99"}
{"tautomer_a": "C=C(O)N=CCC=NB(O)O", "tautomer_b": "CC(=O)NC=CC=NB(O)O", "delta_h_a_to_b_kj_per_mol": -133.3, "delta_g_a_to_b_kj_per_mol": -132.9, "b_at_equilibrium": ">99"}
{"tautomer_a": "CC(=O)NCC(=CO)C1CO1", "tautomer_b": "CC(=O)NCC(C=O)C1CO1", "delta_h_a_to_b_kj_per_mol": -13.9, "delta_g_a_to_b_kj_per_mol": -18.0, "b_at_equilibrium": ">99"}
{"tautomer_a": "C=C(O)NCC(C=O)C1CO1", "tautomer_b": "CC(=O)NCC(C=O)C1CO1", "delta_h_a_to_b_kj_per_mol": -112.6, "delta_g_a_to_b_kj_per_mol": -118.9, "b_at_equilibrium": ">99"}
{"tautomer_a": "C=C(O)NCC(=CO)C1CO1", "tautomer_b": "CC(=O)NCC(C=O)C1CO1", "delta_h_a_to_b_kj_per_mol": -129.9, "delta_g_a_to_b_kj_per_mol": -134.3, "b_at_equilibrium": ">99"}
{"tautomer_a": "CC(O)=NCC(=CO)C1CO1", "tautomer_b": "CC(=O)NCC(C=O)C1CO1", "delta_h_a_to_b_kj_per_mol": -75.9, "delta_g_a_to_b_kj_per_mol": -78.3, "b_at_equilibrium": ">99"}
{"tautomer_a": "N=C(O)c1cncc([N+](=O)[O-])c1", "tautomer_b": "NC(=O)c1cncc([N+](=O)[O-])c1", "delta_h_a_to_b_kj_per_mol": -48.2, "delta_g_a_to_b_kj_per_mol": -49.6, "b_at_equilibrium": ">99"}
{"tautomer_a": "CSC(CS)C(O)=NCCc1ccccc1", "tautomer_b": "CSC(CS)C(=O)NCCc1ccccc1", "delta_h_a_to_b_kj_per_mol": -57.1, "delta_g_a_to_b_kj_per_mol": -58.0, "b_at_equilibrium": ">99"}
{"tautomer_a": "CSC(CS)=C(O)NCCc1ccccc1", "tautomer_b": "CSC(CS)C(=O)NCCc1ccccc1", "delta_h_a_to_b_kj_per_mol": -80.8, "delta_g_a_to_b_kj_per_mol": -78.7, "b_at_equilibrium": ">99"}
{"tautomer_a": "C=C(O)Oc1cccc(N=C(O)CBr)c1", "tautomer_b": "CC(=O)Oc1cccc(NC(=O)CBr)c1", "delta_h_a_to_b_kj_per_mol": -153.3, "delta_g_a_to_b_kj_per_mol": -157.3, "b_at_equilibrium": ">99"}
{"tautomer_a": "CC(=O)Oc1cccc(NC(O)=CBr)c1", "tautomer_b": "CC(=O)Oc1cccc(NC(=O)CBr)c1", "delta_h_a_to_b_kj_per_mol": -96.1, "delta_g_a_to_b_kj_per_mol": -96.8, "b_at_equilibrium": ">99"}
{"tautomer_a": "C=C(O)Oc1cccc(NC(O)=CBr)c1", "tautomer_b": "CC(=O)Oc1cccc(NC(=O)CBr)c1", "delta_h_a_to_b_kj_per_mol": -198.2, "delta_g_a_to_b_kj_per_mol": -200.2, "b_at_equilibrium": ">99"}
{"tautomer_a": "CC(=O)Oc1cccc(N=C(O)CBr)c1", "tautomer_b": "CC(=O)Oc1cccc(NC(=O)CBr)c1", "delta_h_a_to_b_kj_per_mol": -49.2, "delta_g_a_to_b_kj_per_mol": -51.3, "b_at_equilibrium": ">99"}
{"tautomer_a": "C=C(O)CCC=C[N+](=O)[O-]", "tautomer_b": "CC(=O)CCC=C[N+](=O)[O-]", "delta_h_a_to_b_kj_per_mol": -50.4, "delta_g_a_to_b_kj_per_mol": -51.8, "b_at_equilibrium": ">99"}
{"tautomer_a": "CC(O)=CCC=C=[N+]([O-])O", "tautomer_b": "CC(=O)CCC=C[N+](=O)[O-]", "delta_h_a_to_b_kj_per_mol": -201.7, "delta_g_a_to_b_kj_per_mol": -200.4, "b_at_equilibrium": ">99"}
{"tautomer_a": "C=C(O)CCC=C=[N+]([O-])O", "tautomer_b": "CC(=O)CCC=C[N+](=O)[O-]", "delta_h_a_to_b_kj_per_mol": -200.5, "delta_g_a_to_b_kj_per_mol": -203.9, "b_at_equilibrium": ">99"}
{"tautomer_a": "CC(=O)CCC=C=[N+]([O-])O", "tautomer_b": "CC(=O)CCC=C[N+](=O)[O-]", "delta_h_a_to_b_kj_per_mol": -154.8, "delta_g_a_to_b_kj_per_mol": -153.9, "b_at_equilibrium": ">99"}
{"tautomer_a": "NC(S)=CCC(=O)O", "tautomer_b": "NC(=S)CCC(=O)O", "delta_h_a_to_b_kj_per_mol": -64.6, "delta_g_a_to_b_kj_per_mol": -62.1, "b_at_equilibrium": ">99"}
{"tautomer_a": "N=C(S)CC=C(O)O", "tautomer_b": "NC(=S)CCC(=O)O", "delta_h_a_to_b_kj_per_mol": -129.9, "delta_g_a_to_b_kj_per_mol": -129.6, "b_at_equilibrium": ">99"}
{"tautomer_a": "NC(=S)CC=C(O)O", "tautomer_b": "NC(=S)CCC(=O)O", "delta_h_a_to_b_kj_per_mol": -95.3, "delta_g_a_to_b_kj_per_mol": -95.9, "b_at_equilibrium": ">99"}
{"tautomer_a": "N=C(S)CCC(=O)O", "tautomer_b": "NC(=S)CCC(=O)O", "delta_h_a_to_b_kj_per_mol": -42.2, "delta_g_a_to_b_kj_per_mol": -37.5, "b_at_equilibrium": ">99"}
{"tautomer_a": "CCCC(C)C=CO", "tautomer_b": "CCCC(C)CC=O", "delta_h_a_to_b_kj_per_mol": -34.5, "delta_g_a_to_b_kj_per_mol": -34.3, "b_at_equilibrium": ">99"}
{"tautomer_a": "C=C(O)CC=[O+][O-]", "tautomer_b": "CC(=O)CC=[O+][O-]", "delta_h_a_to_b_kj_per_mol": -48.7, "delta_g_a_to_b_kj_per_mol": -48.2, "b_at_equilibrium": ">99"}
{"tautomer_a": "CC(=O)C=C[OH+][O-]", "tautomer_b": "CC(=O)CC=[O+][O-]", "delta_h_a_to_b_kj_per_mol": -115.4, "delta_g_a_to_b_kj_per_mol": -111.9, "b_at_equilibrium": ">99"}
{"tautomer_a": "C=C(O)C=C[OH+][O-]", "tautomer_b": "CC(=O)CC=[O+][O-]", "delta_h_a_to_b_kj_per_mol": -136.9, "delta_g_a_to_b_kj_per_mol": -137.2, "b_at_equilibrium": ">99"}
{"tautomer_a": "CC(O)=CC=[O+][O-]", "tautomer_b": "CC(=O)CC=[O+][O-]", "delta_h_a_to_b_kj_per_mol": -11.4, "delta_g_a_to_b_kj_per_mol": -12.7, "b_at_equilibrium": ">99"}
{"tautomer_a": "C=C1NC(CO)=NO1", "tautomer_b": "Cc1nc(CO)no1", "delta_h_a_to_b_kj_per_mol": -104.6, "delta_g_a_to_b_kj_per_mol": -107.0, "b_at_equilibrium": ">99"}
{"tautomer_a": "C=C1N=C(CO)NO1", "tautomer_b": "Cc1nc(CO)no1", "delta_h_a_to_b_kj_per_mol": -135.4, "delta_g_a_to_b_kj_per_mol": -138.3, "b_at_equilibrium": ">99"}